Computed conformers (isolated molecules, atoms numbered as in the SMILES, hydrogens last, ±0.4 kJ/mol)

c1ccc([C@H]2C=C[C@H](c3cccs3)C=C2)cc1

conformer,shape,energy above the lowest (kJ/mol)
1,C3-C4-C5-C6 -62°; C7-C8-C9-C10 118°,0.00
2,C3-C4-C5-C6 -62°; C7-C8-C9-C10 -62°,2.49

c1coc([C@H]2C=C[C@@H](c3cccs3)C=C2)c1

conformer,shape,energy above the lowest (kJ/mol)
1,O3-C4-C5-C6 163°; C7-C8-C9-C10 78°,0.00
2,O3-C4-C5-C6 -63°; C7-C8-C9-C10 62°,0.26
3,O3-C4-C5-C6 -63°; C7-C8-C9-C10 -117°,0.55
4,O3-C4-C5-C6 117°; C7-C8-C9-C10 -118°,1.05

c1coc([C@H]2C=C[C@H](c3cccs3)C=C2)c1

conformer,shape,energy above the lowest (kJ/mol)
1,O3-C4-C5-C6 77°; C7-C8-C9-C10 115°,0.00
2,O3-C4-C5-C6 -63°; C7-C8-C9-C10 117°,0.96
3,O3-C4-C5-C6 72°; C7-C8-C9-C10 -84°,2.12
4,O3-C4-C5-C6 -63°; C7-C8-C9-C10 -56°,3.47